# Calculated isomers (isolated molecules, 298.15 K)

## C7H7N3OS (±0.5 kcal/mol)

isomer	enthalpy above the lowest of these (kcal/mol)
OCCc1nncc2cnsc12	0.0
c1cc(OCc2cnn[nH]2)cs1	14.8

## C3H5NO3S (±0.18 kcal/mol)

isomer	enthalpy above the lowest of these (kcal/mol)
O=[N+]([O-])[C@H](O)/C=C/S	0.0
O=[N+]([O-])[C@H](O)/C=C\S	0.4

## C13H21N7O2S (±0.3 kcal/mol)

isomer	enthalpy above the lowest of these (kcal/mol)
COC(=O)[C@H]1SC[C@H](C)[C@H]2[C@@H]1N[C@@H](N)C[C@H]2/C=N/c1nnn[nH]1	0.0
COC(=O)[C@H]1SC[C@H](C)[C@H]2[C@@H]1N[C@H](N)C[C@H]2/C=N/c1nnn[nH]1	1.8
COC(=O)[C@H]1SC[C@@H](C)[C@H]2[C@H]1N[C@H](N)C[C@H]2/C=N/c1nnn[nH]1	1.9
COC(=O)[C@H]1SC[C@@H](C)[C@H]2[C@H]1N[C@H](N)C[C@@H]2/C=N\c1nnn[nH]1	2.0

## C13H11NO2 (±0.7 kcal/mol)

isomer	enthalpy above the lowest of these (kcal/mol)
CC(=O)c1ccc2ccc(C(C)=O)nc2c1	0.0
O=C(O)c1ccc2ccc(C3CC3)nc2c1	4.9
C=Cc1ccc2ccc(C(=O)OC)cc2n1	9.7